**Bond dissociation enthalpy by substituent (computed, isolated molecules, 298.15 K, machine-learned potential, ±2 kJ/mol)**

substituent	molecule	product	bond dissociation enthalpy (kJ/mol)
formyl	O=CCO[SiH2]Oc1ccccc1	O=C[CH]O[SiH2]Oc1ccccc1 + [H]	331.5
silyl	[SiH3]CO[SiH2]Oc1ccccc1	[SiH3][CH]O[SiH2]Oc1ccccc1 + [H]	383.5
trimethylsilyl	C[Si](C)(C)CO[SiH2]Oc1ccccc1	C[Si](C)(C)[CH]O[SiH2]Oc1ccccc1 + [H]	385.1
dimethylamino	CN(C)CO[SiH2]Oc1ccccc1	CN(C)[CH]O[SiH2]Oc1ccccc1 + [H]	392.8
H	CO[SiH2]Oc1ccccc1	[CH2]O[SiH2]Oc1ccccc1 + [H]	407.6

substituent	molecule	product	bond dissociation enthalpy (kJ/mol)
acetyl	CC(=O)CC(O)COS(C)(=O)=O	CC(=O)[CH]C(O)COS(C)(=O)=O + [H]	395.2
chloro	CS(=O)(=O)OCC(O)CCl	CS(=O)(=O)OCC(O)[CH]Cl + [H]	415.8
tert-butyl	CC(C)(C)CC(O)COS(C)(=O)=O	CC(C)(C)[CH]C(O)COS(C)(=O)=O + [H]	416.6
ethyl	CCCC(O)COS(C)(=O)=O	CC[CH]C(O)COS(C)(=O)=O + [H]	418.6
H	CC(O)COS(C)(=O)=O	[CH2]C(O)COS(C)(=O)=O + [H]	430.9

substituent	molecule	product	bond dissociation enthalpy (kJ/mol)
methoxy	COCNC(=O)CCl	COCN[C]=O + [CH2]Cl	356.8
amino	NCNC(=O)CCl	NCN[C]=O + [CH2]Cl	358.5
benzyl	O=C(CCl)NCCc1ccccc1	O=[C]NCCc1ccccc1 + [CH2]Cl	359.8
cyano	N#CCNC(=O)CCl	N#CCN[C]=O + [CH2]Cl	361.9
methylsulfonyl	CS(=O)(=O)CNC(=O)CCl	CS(=O)(=O)CN[C]=O + [CH2]Cl	362.1